Geometry of CN[C@@]1(B(O)O)CC[C@@H](S(C)(=O)=O)CS1, C7H16BNO4S2 (computed, isolated molecules, Å, at the energy minimum):

Rotational constants (GHz): 1.057, 0.257, 0.256

31
CN[C@@]1(B(O)O)CC[C@@H](S(C)(=O)=O)CS1
C -0.9699 1.7270 2.4502
N -1.2806 0.5421 1.6573
C -0.2022 -0.4315 1.5217
B -0.0580 -1.2035 2.9126
O -1.1420 -1.2782 3.7257
O 1.1010 -1.8276 3.2347
C -0.6133 -1.4780 0.4698
C -0.7771 -0.9324 -0.9485
C 0.5004 -0.2817 -1.4798
S 0.1430 0.2919 -3.1401
C 1.7086 0.7967 -3.7873
O -0.6921 1.4567 -3.0379
O -0.2958 -0.8362 -3.9110
C 0.9826 0.8604 -0.5961
S 1.4325 0.2607 1.0467
H -1.8545 2.3584 2.4943
H -0.1321 2.3039 2.0519
H -0.7133 1.4296 3.4670
H -1.6217 0.8269 0.7489
H -1.8557 -0.7639 3.3264
H 1.0382 -2.2942 4.0712
H 0.1376 -2.2691 0.4687
H -1.5639 -1.9210 0.7779
H -1.0629 -1.7469 -1.6126
H -1.5887 -0.2013 -0.9960
H 1.2863 -1.0333 -1.5868
H 2.3968 -0.0434 -3.7594
H 1.5079 1.0830 -4.8174
H 2.0871 1.6484 -3.2307
H 0.2155 1.6336 -0.5312
H 1.8867 1.3228 -0.9901